**Geometry and vibrations, calculated (isolated molecules, Å, at the energy minimum)**

CC(=O)c1c(C(F)F)cnc2c1[C@H](C)[C@@H](C)CC[C@H](O)C2, C16H21F2NO2

Frequencies (harmonic, cm-1): 39, 47, 57, 86, 101, 105, 120, 132, 150, 160, 182, 199, 207, 219, 244, 259, 270, 281, 297, 318, 340, 351, 366, 400, 409, 448, 469, 482, 496, 529, 550, 583, 587, 618, 626, 655, 708, 754, 758, 800, 823, 840, 854, 891, 905, 938, 953, 962, 964, 984, 991, 1010, 1042, 1062, 1072, 1075, 1096, 1097, 1129, 1137, 1154, 1164, 1178, 1197, 1242, 1243, 1261, 1269, 1286, 1290, 1311, 1312, 1350, 1366, 1373, 1374, 1386, 1389, 1393, 1399, 1408, 1412, 1416, 1417, 1442, 1455, 1471, 1480, 1481, 1489, 1500, 1503, 1507, 1510, 1518, 1529, 1596, 1627, 1756, 2995, 3029, 3037, 3040, 3044, 3049, 3052, 3064, 3076, 3081, 3087, 3099, 3103, 3116, 3118, 3123, 3128, 3130, 3164, 3200, 3779
Zero-point energy: 220.4 kcal/mol
Entropy at 298.15 K (vibrations below 60 cm^-1 counted as 60): 608.1 J/(mol K)
Rotational constants (GHz): 0.454, 0.257, 0.192

42
CC(=O)c1c(C(F)F)cnc2c1[C@H](C)[C@@H](C)CC[C@H](O)C2
C 1.6657 2.2543 -1.2761
H -0.5284 -1.8266 -0.6951
C -0.8577 -0.9708 -0.1057
H 1.5160 -0.4506 1.4072
C -2.3680 -0.8697 -0.3289
C -2.8222 2.4566 -0.3990
O 3.5223 -1.0849 -0.0298
H -0.8770 -2.7954 2.8543
H -2.8205 -1.8551 -0.2403
C 1.0273 -1.4122 1.5703
F -0.5170 4.5798 -1.4252
H 1.0502 -3.2584 0.4009
C 0.4668 2.5817 -0.6628
H 3.0099 -2.8562 -0.9283
N 2.0029 1.0043 -1.5789
C 1.1584 0.0152 -1.2546
C 1.7445 -2.4811 0.7316
H -0.8212 -0.4384 1.9663
C -0.4879 -1.2852 1.3601
H -3.7109 2.5323 0.2208
C 1.6876 -1.3485 -1.6057
F 1.2891 4.7359 -0.2146
C -0.0638 0.2252 -0.5894
O -1.7247 1.8528 1.6313
C -1.2145 -2.5351 1.8513
H 1.1780 -1.6391 2.6268
H 2.3815 3.0255 -1.5236
H -2.8582 -0.2272 0.4011
H 3.5890 -0.3519 -0.6500
C -1.6794 1.9277 0.4229
C 0.1512 4.0192 -0.3720
H -2.5594 3.4414 -0.7876
C 2.5202 -1.9821 -0.4848
H -0.4595 4.1612 0.5188
H -1.0226 -3.3921 1.2025
C -0.4110 1.5526 -0.3102
H -2.2919 -2.3864 1.8947
H -3.0047 1.8163 -1.2599
H 2.3436 -1.2100 -2.4651
H -2.5883 -0.4995 -1.3298
H 2.4816 -2.9838 1.3589
H 0.9028 -2.0416 -1.9024

CC(=O)c1c(C(F)F)cnc2c1[C@H](C)[C@@H](C)CC[C@@H](O)C2, C16H21F2NO2

Frequencies (harmonic, cm-1): 43, 46, 60, 73, 90, 102, 123, 129, 141, 156, 159, 198, 209, 212, 230, 240, 268, 287, 296, 321, 336, 360, 379, 402, 420, 444, 462, 479, 510, 524, 561, 581, 597, 599, 633, 650, 682, 731, 766, 794, 816, 836, 858, 879, 921, 941, 948, 974, 986, 994, 1016, 1021, 1043, 1058, 1063, 1078, 1093, 1097, 1118, 1132, 1159, 1170, 1184, 1204, 1224, 1245, 1268, 1270, 1282, 1286, 1304, 1311, 1333, 1340, 1364, 1377, 1378, 1390, 1395, 1404, 1409, 1410, 1415, 1424, 1441, 1452, 1469, 1480, 1484, 1494, 1497, 1502, 1510, 1511, 1512, 1519, 1596, 1630, 1766, 3008, 3031, 3033, 3040, 3041, 3043, 3049, 3056, 3062, 3091, 3094, 3106, 3107, 3116, 3120, 3126, 3137, 3161, 3165, 3171, 3761
Zero-point energy: 220.3 kcal/mol
Entropy at 298.15 K (vibrations below 60 cm^-1 counted as 60): 613.1 J/(mol K)
Rotational constants (GHz): 0.441, 0.261, 0.201

42
CC(=O)c1c(C(F)F)cnc2c1[C@H](C)[C@@H](C)CC[C@@H](O)C2
C 0.7523 -0.9772 2.0994
H 2.9371 -1.1907 -1.5429
C -1.2010 0.5344 -1.1538
C 0.9398 -0.5357 -1.2801
H -3.8570 0.3191 -0.1824
H -2.9270 -0.4758 -3.9437
C -3.2166 1.0029 0.3727
C 0.0766 0.3577 -0.6156
H -0.0000 1.3093 3.3342
H -3.7996 1.8236 0.7794
C 2.2787 -0.9059 -0.7246
C -1.5757 -0.2021 -2.2831
H -2.7576 0.4289 1.1806
H -0.9026 -1.6375 -3.7274
C -2.9346 -0.1464 -2.9062
C 0.8575 -2.0945 1.0546
H -0.4284 1.5517 1.0456
H 1.3837 2.3123 2.9008
C 1.2913 2.3841 0.1130
F -3.4568 1.1039 -2.8579
C -0.6476 -1.0603 -2.8459
H 0.6903 2.9693 -0.5805
H -0.0050 -2.0769 0.3858
C -2.1367 1.5418 -0.5192
C 2.1177 -2.1347 0.1942
H -0.2890 -0.9254 2.4345
N 0.5811 -1.2357 -2.3622
H 1.5821 3.0284 0.9402
C 0.4942 1.1676 0.6026
H 2.1971 2.0653 -0.4042
F -3.8052 -0.9535 -2.2281
H 3.0012 -2.2151 0.8306
C 1.2194 0.4465 1.7663
H 0.8067 -3.0514 1.5749
H 2.7354 -0.0782 -0.1956
O -1.9592 2.7233 -0.7081
H 2.2889 0.4158 1.5527
C 1.0498 1.2855 3.0350
H 1.3267 -1.2807 2.9785
O 2.1020 -3.3166 -0.5945
H 1.6206 0.8547 3.8571
H 1.5694 -3.1318 -1.3766

CC(=O)c1c(C(N)=O)c(S(C)(=O)=O)nc2cnncc12, C11H10N4O4S

Frequencies (harmonic, cm-1): 39, 53, 77, 86, 97, 100, 108, 145, 165, 182, 188, 211, 224, 239, 260, 284, 308, 327, 359, 366, 394, 441, 486, 506, 526, 528, 550, 566, 591, 608, 614, 649, 672, 708, 727, 762, 783, 820, 835, 884, 923, 942, 959, 963, 979, 982, 993, 1052, 1076, 1141, 1173, 1191, 1217, 1268, 1317, 1322, 1354, 1364, 1373, 1393, 1397, 1426, 1439, 1449, 1456, 1467, 1469, 1485, 1585, 1614, 1628, 1654, 1753, 1770, 3046, 3070, 3127, 3166, 3175, 3176, 3190, 3204, 3542, 3689
Zero-point energy: 133.6 kcal/mol
Entropy at 298.15 K (vibrations below 60 cm^-1 counted as 60): 576.0 J/(mol K)
Rotational constants (GHz): 0.447, 0.297, 0.195

30
CC(=O)c1c(C(N)=O)c(S(C)(=O)=O)nc2cnncc12
H -1.8264 -1.6523 -3.8635
H -0.1866 -0.9982 -3.5919
H -2.7214 -2.5369 1.8789
C -0.5805 -0.5375 0.2537
H -0.7433 -2.3770 -2.6432
H 2.0838 -0.1486 4.4412
C 1.0691 1.5669 -0.3879
N 1.8549 3.2285 -1.9398
N -2.1880 -1.7096 1.6757
N 1.1678 1.0407 0.8564
C -1.0600 -1.4515 -3.1210
C -1.4686 -1.7286 0.5430
C -1.6142 -0.5450 -2.0648
H 2.5925 3.0696 -0.0467
C 0.1877 1.0776 -1.3525
C 0.1965 1.7579 -2.6023
H -0.4797 1.4630 -3.3953
O -2.7588 -0.1612 -2.0245
S 0.5677 -0.5944 2.8090
H -2.0004 -1.0567 2.4202
H 1.7754 1.3206 3.4609
O -0.5859 -0.1699 3.5593
N 0.9785 2.7678 -2.8831
C -0.6422 -0.0200 -1.0244
H 2.8384 0.0224 2.8261
O 0.8661 -1.9891 2.7010
C 0.3643 0.0471 1.1431
O -1.5493 -2.6034 -0.3018
C 1.9726 0.2552 3.4363
C 1.8900 2.6628 -0.7623

CC(=O)c1c([C@H](O)[C@H]2CO[C@H]3NCC[C@H]3C2)ncn1C(C)=O, C15H21N3O4

Frequencies (harmonic, cm-1): 23, 26, 40, 55, 78, 88, 104, 121, 145, 152, 172, 179, 185, 190, 217, 249, 269, 288, 295, 340, 360, 388, 401, 413, 424, 433, 460, 488, 554, 562, 585, 601, 608, 644, 651, 680, 690, 704, 766, 802, 807, 846, 884, 897, 918, 931, 936, 957, 963, 994, 1006, 1021, 1045, 1046, 1061, 1062, 1063, 1078, 1083, 1117, 1130, 1143, 1152, 1155, 1183, 1197, 1228, 1235, 1244, 1254, 1260, 1278, 1301, 1314, 1320, 1327, 1333, 1343, 1361, 1373, 1385, 1389, 1394, 1394, 1406, 1410, 1420, 1422, 1441, 1452, 1476, 1481, 1486, 1489, 1490, 1500, 1510, 1518, 1540, 1594, 1721, 1800, 3009, 3012, 3016, 3026, 3034, 3050, 3052, 3064, 3072, 3072, 3084, 3105, 3106, 3130, 3139, 3162, 3164, 3168, 3272, 3585, 3780
Zero-point energy: 226.0 kcal/mol
Entropy at 298.15 K (vibrations below 60 cm^-1 counted as 60): 621.0 J/(mol K)
Rotational constants (GHz): 0.513, 0.166, 0.152

43
CC(=O)c1c([C@H](O)[C@H]2CO[C@H]3NCC[C@H]3C2)ncn1C(C)=O
O 4.3156 2.7294 1.6125
H -1.0168 1.0296 -1.4534
H 0.2125 -0.5999 1.0444
N 2.3844 2.2374 0.5436
C -0.7551 -0.8693 0.6153
C 4.4839 2.7108 -0.7663
C 2.0871 0.6879 -1.4011
C -2.8464 -2.2065 1.0394
H -0.5643 -1.2768 -0.3836
O -1.9285 2.5540 -0.5138
H -3.4922 -3.5922 -0.3374
C 1.5585 2.8103 1.4637
C 1.2156 0.2838 -2.5602
H -1.8113 0.8020 1.4655
N 0.2943 2.6101 1.1977
C 3.7895 2.5367 0.5501
C -1.4032 -1.9520 1.4766
H 0.3135 -3.2786 1.1649
H 0.6725 1.1339 -2.9687
H 1.9567 3.3917 2.2771
C -3.0101 -0.1121 -0.0546
H -1.0306 -3.9969 2.0528
O -3.6161 -1.0507 0.8198
H 3.7880 2.9008 -1.5776
H 0.4876 -0.4596 -2.2360
H 5.0475 1.8113 -0.9956
C -1.0765 1.4218 -0.4394
N -2.6861 -3.0141 -0.1618
H -1.7928 3.0483 0.3022
C -0.7726 -3.3195 1.2381
H -1.3779 -1.6513 2.5240
H -1.6197 -4.8594 -0.0635
C 0.2731 1.8634 0.0419
C -1.6628 0.3478 0.4804
H -0.8001 -3.5689 -0.9298
C 1.5563 1.6251 -0.4023
H -3.7053 0.7184 -0.1303
H 5.1717 3.5445 -0.6535
H 1.8507 -0.1623 -3.3196
C -1.4366 -3.7850 -0.0691
O 3.2148 0.2424 -1.2782
H -2.8765 -0.5586 -1.0463
H -3.3922 -2.7275 1.8320

CC(=O)c1c([C@H](O)[C@H]2CO[C@@H]3NCC[C@H]3C2)ncn1C(C)=O, C15H21N3O4

Frequencies (harmonic, cm-1): 29, 30, 38, 62, 79, 85, 97, 102, 136, 141, 156, 169, 184, 195, 198, 245, 262, 286, 296, 348, 363, 367, 379, 395, 423, 464, 482, 499, 541, 566, 571, 583, 598, 604, 622, 642, 671, 709, 770, 793, 809, 849, 851, 877, 900, 923, 941, 970, 974, 1011, 1017, 1025, 1041, 1050, 1062, 1067, 1073, 1081, 1121, 1126, 1136, 1154, 1158, 1166, 1184, 1194, 1214, 1242, 1248, 1250, 1262, 1293, 1304, 1314, 1322, 1325, 1330, 1353, 1362, 1377, 1383, 1394, 1396, 1400, 1401, 1424, 1427, 1432, 1435, 1456, 1477, 1483, 1487, 1493, 1494, 1503, 1506, 1527, 1535, 1613, 1731, 1801, 2879, 2965, 3020, 3022, 3030, 3038, 3044, 3059, 3060, 3077, 3078, 3092, 3111, 3135, 3144, 3150, 3153, 3178, 3267, 3580, 3790
Zero-point energy: 225.6 kcal/mol
Entropy at 298.15 K (vibrations below 60 cm^-1 counted as 60): 628.0 J/(mol K)
Rotational constants (GHz): 0.506, 0.152, 0.143

43
CC(=O)c1c([C@H](O)[C@H]2CO[C@@H]3NCC[C@H]3C2)ncn1C(C)=O
C -1.2208 -0.0135 1.2843
C -1.2285 -0.1954 -1.2045
N -1.6731 -1.2389 1.7444
H -0.1988 2.2655 4.2049
C 0.3036 -0.1116 -1.2683
O 0.4758 2.3979 1.0282
C 0.2384 1.8983 2.1103
N -0.1996 -0.4092 3.1929
C 0.6634 -1.5463 5.2081
C 2.1815 -0.5994 -3.0667
C 0.3587 2.7015 3.3796
H -1.6897 1.4696 -2.4914
H 2.5619 0.4101 -2.8963
H -1.1329 -2.3265 3.4736
H 1.4060 2.7632 3.6644
O 1.7339 0.3091 4.1446
C 0.7414 -0.6971 -2.5936
H -1.5707 1.5912 -0.0570
N 0.6248 -0.5299 -4.9064
C 0.8167 -0.4684 4.1727
H 2.7350 -0.3006 -5.1688
C -1.8010 0.5284 0.0181
H 0.8471 -2.5237 4.7633
C 2.0266 -0.8782 -4.5749
H 0.7498 -0.6429 -0.4253
C -1.0463 -1.4440 2.8643
H 0.6204 0.9326 -1.1890
H -1.5168 -1.2499 -1.1313
H 0.1883 1.1068 -3.6183
C -0.3060 0.5217 2.1509
C -1.8669 0.3846 -2.4711
H 2.1993 -1.9338 -4.7885
H 0.5646 0.1014 -5.6895
H -2.9386 0.2142 -2.4681
H 0.4187 -1.7417 -2.6536
H 1.4001 -1.3683 5.9832
H -0.0079 3.7033 3.1687
H -3.4169 -0.4708 0.3683
H 2.8552 -1.3023 -2.5803
C 0.0239 0.0171 -3.7196
O -3.2172 0.4221 0.0686
H -0.3373 -1.5456 5.6348
O -1.3661 -0.2006 -3.6656

CC(=O)c1c([C@H](O)[C@H]2CO[C@@H]3NCC[C@@H]3C2)ncn1C(C)=O, C15H21N3O4

Frequencies (harmonic, cm-1): 23, 33, 39, 51, 64, 84, 98, 117, 153, 157, 165, 170, 195, 200, 211, 251, 260, 294, 310, 321, 356, 369, 388, 422, 451, 495, 504, 542, 557, 573, 582, 605, 629, 630, 647, 680, 688, 698, 765, 812, 821, 843, 851, 867, 896, 915, 936, 967, 972, 985, 1005, 1030, 1044, 1055, 1063, 1065, 1066, 1083, 1099, 1122, 1125, 1146, 1158, 1168, 1175, 1206, 1218, 1234, 1257, 1258, 1261, 1270, 1300, 1308, 1311, 1334, 1347, 1354, 1364, 1368, 1369, 1380, 1395, 1400, 1404, 1415, 1420, 1426, 1448, 1460, 1476, 1484, 1486, 1488, 1493, 1502, 1509, 1520, 1536, 1595, 1717, 1799, 2958, 3014, 3019, 3035, 3038, 3059, 3061, 3062, 3063, 3070, 3072, 3083, 3118, 3132, 3136, 3150, 3158, 3178, 3267, 3556, 3750
Zero-point energy: 226.1 kcal/mol
Entropy at 298.15 K (vibrations below 60 cm^-1 counted as 60): 621.8 J/(mol K)
Rotational constants (GHz): 0.534, 0.156, 0.147

43
CC(=O)c1c([C@H](O)[C@H]2CO[C@@H]3NCC[C@@H]3C2)ncn1C(C)=O
H -0.8608 0.3900 2.6236
N -4.1117 -1.2929 -2.5376
C 2.6144 -0.5267 3.5472
H 2.1031 -0.4304 4.5027
C -0.6807 1.3951 0.9861
H -1.4639 -2.1730 -1.1272
C 1.5646 -0.4388 2.4722
C -1.4613 0.3881 0.1355
C 2.6600 1.8416 -0.1588
C 5.3307 0.7394 0.0488
H 6.2167 0.1651 0.2948
O -3.6996 -0.3197 -0.4523
N 2.9618 0.8417 0.7378
H 3.3769 0.2413 3.4556
H -0.0564 0.1390 -1.5010
O -1.0277 1.3008 2.3529
C -3.4954 -0.1986 -1.8633
H 5.4549 1.7737 0.3616
H 3.4091 2.2893 -0.7880
C -2.9562 0.6399 0.2756
H -1.2442 -0.6095 0.5292
H -3.1913 1.6526 -0.0855
C -1.8497 -1.8986 -2.1076
H -3.3242 -3.1411 -3.1662
H -1.9049 -0.0728 -3.2549
O 0.5056 -1.0302 2.5972
H -1.1478 -2.2663 -2.8534
N 1.3947 2.1386 -0.1706
H 3.0924 -1.5020 3.5033
H 5.1868 0.7206 -1.0309
C 0.8003 1.2903 0.7485
H -5.0650 -1.4285 -2.2315
C -1.0881 0.4599 -1.3436
C -3.2652 -2.4761 -2.3061
H -3.9116 0.7603 -2.1910
C 1.7422 0.4692 1.3212
C -2.0231 -0.3736 -2.2130
H -3.2743 0.5665 1.3115
O 4.2015 -0.9944 1.2470
H -0.9606 2.4051 0.6789
C 4.1597 0.0929 0.7339
H -1.1370 1.5059 -1.6621
H -3.5745 -3.0336 -1.4203